**Computed reaction enthalpies from bond strengths (gas phase, 298.15 K, bond dissociation enthalpies in kJ/mol, machine-learned potential, ±2 kJ/mol)**

C=C(C)NC(CC(C)=O)C(=O)O + hydrogen fluoride, F → O=C(O)F + C=C(C)NCCC(C)=O
Broken: C-C in C=C(C)NC(CC(C)=O)C(=O)O 355.8, F-H in hydrogen fluoride, F 570.3
Formed: C-F in O=C(O)F 508.9, C-H in C=C(C)NCCC(C)=O 382.4
ΔH = 926.1 - 891.3 = 34.8 kJ/mol

C=C(C)NC(Cl)C(=O)O + methane, C → C=C(C)NC(C)C(=O)O + hydrogen chloride, Cl
Broken: C-Cl in C=C(C)NC(Cl)C(=O)O 264.9, C-H in methane, C 438.0
Formed: C-C in C=C(C)NC(C)C(=O)O 289.2, Cl-H in hydrogen chloride, Cl 431.1
ΔH = 702.9 - 720.3 = -17.4 kJ/mol